Computed conformers (gas phase, atoms numbered as in the SMILES, hydrogens last, machine-learned potential, ±0.004 eV)

N#CC[C@H]1[C@@H]2[C@@H](c3cccs3)[C@H]12

| conformer | shape | relative energy (eV) |
| --- | --- | --- |
| 1 | C2-C3-C4-C5 -35°; C5-C6-C7-C8 -50° | 0.000 |
| 2 | C2-C3-C4-C5 -153°; C5-C6-C7-C8 122° | 0.012 |
| 3 | C2-C3-C4-C5 84°; C5-C6-C7-C8 125° | 0.016 |

N#Cc1ccc([C@@H]2[C@H]3[C@H](C(N)=O)[C@@H]23)cc1

| conformer | shape | relative energy (eV) |
| --- | --- | --- |
| 1 | C5-C6-C7-C8 -146°; C8-C9-C10-N11 148°; C9-C10-N11-H21 -2° | 0.000 |
| 2 | C5-C6-C7-C8 -54°; C8-C9-C10-N11 147°; C9-C10-N11-H21 177° | 0.111 |
| 3 | C5-C6-C7-C8 125°; C8-C9-C10-N11 -35°; C9-C10-N11-H21 179° | 0.177 |

N[C@@H]1[C@@H]2[C@@H](S)[C@H]12

| conformer | shape | relative energy (eV) |
| --- | --- | --- |
| 1 | H7-N1-C2-C3 48°; C3-C4-S5-H12 152° | 0.000 |
| 2 | H7-N1-C2-C3 51°; C3-C4-S5-H12 -79° | 0.006 |

N[C@H]1[C@@H]2[C@@H](c3ccco3)[C@H]12

| conformer | shape | relative energy (eV) |
| --- | --- | --- |
| 1 | H11-N1-C2-C3 -155°; C3-C4-C5-C6 35° | 0.000 |
| 2 | H11-N1-C2-C3 89°; C3-C4-C5-C6 142° | 0.086 |

N[C@H]1[C@@H]2[C@@H](c3ccncc3)[C@H]12

| conformer | shape | relative energy (eV) |
| --- | --- | --- |
| 1 | H12-N1-C2-C3 87°; C3-C4-C5-C6 125° | 0.000 |
| 2 | H12-N1-C2-C3 -31°; C3-C4-C5-C6 124° | 0.018 |

NC[C@@H]1[C@@H]2[C@@H](Cc3ccccc3)[C@H]12

| conformer | shape | relative energy (eV) |
| --- | --- | --- |
| 1 | H14-N1-C2-C3 61°; N1-C2-C3-C4 -77°; C4-C5-C6-C7 37°; C5-C6-C7-C8 89° | 0.000 |
| 2 | H14-N1-C2-C3 -54°; N1-C2-C3-C4 149°; C4-C5-C6-C7 35°; C5-C6-C7-C8 89° | 0.000 |
| 3 | H14-N1-C2-C3 61°; N1-C2-C3-C4 -78°; C4-C5-C6-C7 -89°; C5-C6-C7-C8 87° | 0.003 |
| 4 | H14-N1-C2-C3 -180°; N1-C2-C3-C4 154°; C4-C5-C6-C7 -89°; C5-C6-C7-C8 -91° | 0.007 |
| 5 | H14-N1-C2-C3 -62°; N1-C2-C3-C4 151°; C4-C5-C6-C7 -91°; C5-C6-C7-C8 -103° | 0.009 |